Electron affinities of radicals (computed, gas phase, 298.15 K, ±0.5 kcal/mol)

| radical | anion | electron affinity (kcal/mol) |
| --- | --- | --- |
| CC(C)C1=C[N]C(O)=N1 | CC(C)c1c[n-]c(O)n1 | 51.7 |
| CC(C)c1c[nH]c([O])n1 | CC(C)c1c[nH]c([O-])n1 | 46.3 |
| [CH2]C(=O)OC(C)CN | [CH2-]C(=O)OC(C)CN | 44.4 |
| CC(=O)OC(C)C[NH] | CC(=O)OC(C)C[NH-] | 24.5 |